## Conformers of CN[C@]1(Br)CCc2cccc(CSc3cn[nH]c3)c2C1 (calculated, isolated molecules, atoms numbered as in the SMILES, hydrogens last, ±0.1 kcal/mol)

{"conformer": "1", "shape": "C1-N2-C3-Br4 -64°; C10-C11-C12-S13 104°; C11-C12-S13-C14 -47°; C12-S13-C14-C15 83°", "energy_above_the_lowest_kcal_per_mol": 0.00}
{"conformer": "2", "shape": "C1-N2-C3-Br4 63°; C10-C11-C12-S13 103°; C11-C12-S13-C14 -48°; C12-S13-C14-C15 83°", "energy_above_the_lowest_kcal_per_mol": 0.44}
{"conformer": "3", "shape": "C1-N2-C3-Br4 -65°; C10-C11-C12-S13 -105°; C11-C12-S13-C14 58°; C12-S13-C14-C15 -80°", "energy_above_the_lowest_kcal_per_mol": 0.56}
{"conformer": "4", "shape": "C1-N2-C3-Br4 63°; C10-C11-C12-S13 -100°; C11-C12-S13-C14 -153°; C12-S13-C14-C15 89°", "energy_above_the_lowest_kcal_per_mol": 2.77}